## Conformers, computed (isolated molecules, atoms numbered as in the SMILES, hydrogens last, from a machine-learned potential, ±0.4 kJ/mol)

### CC(=O)O[C@H](C[N+](=O)[O-])N(C)C

| conformer | shape | relative energy (kJ/mol) |
| --- | --- | --- |
| 1 | C1-C2-O4-C5 -176°; C2-O4-C5-C6 -82°; O4-C5-C6-N7 -175°; C5-C6-N7-O8 -64°; O4-C5-N10-C11 58° | 0.00 |
| 2 | C1-C2-O4-C5 175°; C2-O4-C5-C6 -137°; O4-C5-C6-N7 59°; C5-C6-N7-O8 44°; O4-C5-N10-C11 52° | 0.46 |
| 3 | C1-C2-O4-C5 175°; C2-O4-C5-C6 -74°; O4-C5-C6-N7 -38°; C5-C6-N7-O8 -107°; O4-C5-N10-C11 60° | 7.34 |
| 4 | C1-C2-O4-C5 -177°; C2-O4-C5-C6 -83°; O4-C5-C6-N7 -179°; C5-C6-N7-O8 -64°; O4-C5-N10-C11 -155° | 13.57 |
| 5 | C1-C2-O4-C5 179°; C2-O4-C5-C6 -112°; O4-C5-C6-N7 71°; C5-C6-N7-O8 -95°; O4-C5-N10-C11 67° | 15.63 |

### C=C[C@H]1C[C@@H]1C(=C)C

| conformer | shape | relative energy (kJ/mol) |
| --- | --- | --- |
| 1 | C1-C2-C3-C4 16°; C4-C5-C6-C7 21° | 0.00 |
| 2 | C1-C2-C3-C4 -90°; C4-C5-C6-C7 17° | 0.92 |
| 3 | C1-C2-C3-C4 18°; C4-C5-C6-C7 -94° | 1.40 |

### C#CCC(=O)OC(=O)CBr

| conformer | shape | relative energy (kJ/mol) |
| --- | --- | --- |
| 1 | C2-C3-C4-O5 -4°; C3-C4-O6-C7 163°; C4-O6-C7-O8 146°; O6-C7-C9-Br10 -47° | 0.00 |
| 2 | C2-C3-C4-O5 -140°; C3-C4-O6-C7 44°; C4-O6-C7-O8 11°; O6-C7-C9-Br10 67° | 1.48 |
| 3 | C2-C3-C4-O5 -143°; C3-C4-O6-C7 47°; C4-O6-C7-O8 15°; O6-C7-C9-Br10 -76° | 2.81 |
| 4 | C2-C3-C4-O5 131°; C3-C4-O6-C7 -163°; C4-O6-C7-O8 -143°; O6-C7-C9-Br10 45° | 3.15 |
| 5 | C2-C3-C4-O5 0°; C3-C4-O6-C7 -72°; C4-O6-C7-O8 -6°; O6-C7-C9-Br10 -79° | 4.72 |

### COC(=O)c1cccc(C(=O)O[C@H]2CCN2)c1

| conformer | shape | relative energy (kJ/mol) |
| --- | --- | --- |
| 1 | C1-O2-C3-O4 0°; O2-C3-C5-C6 -2°; C8-C9-C10-O11 177°; C9-C10-O12-C13 179°; C10-O12-C13-C14 -175° | 0.00 |
| 2 | C1-O2-C3-O4 0°; O2-C3-C5-C6 180°; C8-C9-C10-O11 0°; C9-C10-O12-C13 178°; C10-O12-C13-C14 81° | 4.67 |
| 3 | C1-O2-C3-O4 -1°; O2-C3-C5-C6 -2°; C8-C9-C10-O11 -5°; C9-C10-O12-C13 179°; C10-O12-C13-C14 81° | 4.80 |
| 4 | C1-O2-C3-O4 0°; O2-C3-C5-C6 0°; C8-C9-C10-O11 -178°; C9-C10-O12-C13 179°; C10-O12-C13-C14 77° | 5.25 |
| 5 | C1-O2-C3-O4 0°; O2-C3-C5-C6 -179°; C8-C9-C10-O11 178°; C9-C10-O12-C13 178°; C10-O12-C13-C14 81° | 5.41 |

### NC(=O)N1CC[C@H](C=O)C1

| conformer | shape | relative energy (kJ/mol) |
| --- | --- | --- |
| 1 | H11-N1-C2-O3 -151°; N1-C2-N4-C5 12°; C6-C7-C8-O9 6° | 0.00 |
| 2 | H11-N1-C2-O3 16°; N1-C2-N4-C5 -175°; C6-C7-C8-O9 -121° | 3.52 |
| 3 | H11-N1-C2-O3 152°; N1-C2-N4-C5 -175°; C6-C7-C8-O9 -117° | 4.41 |
| 4 | H11-N1-C2-O3 15°; N1-C2-N4-C5 -12°; C6-C7-C8-O9 118° | 5.09 |
| 5 | H11-N1-C2-O3 -154°; N1-C2-N4-C5 10°; C6-C7-C8-O9 0° | 6.74 |

### O[C@H]1CC[C@H]2CS[C@H](S)NC[C@H]2C1

| conformer | shape | relative energy (kJ/mol) |
| --- | --- | --- |
| 1 | H14-O1-C2-C3 57°; S7-C8-S9-H24 170°; O1 on C2 equatorial; C6 on C5 axial; C11 on C12 equatorial | 0.00 |
| 2 | H14-O1-C2-C3 57°; S7-C8-S9-H24 34°; O1 on C2 equatorial; C6 on C5 axial; C11 on C12 equatorial | 0.05 |
| 3 | H14-O1-C2-C3 -61°; S7-C8-S9-H24 170°; O1 on C2 equatorial; C6 on C5 axial; C11 on C12 equatorial | 1.68 |
| 4 | H14-O1-C2-C3 65°; S7-C8-S9-H24 -51° | 7.91 |
| 5 | H14-O1-C2-C3 -170°; S7-C8-S9-H24 -50° | 8.65 |